## Bond dissociation enthalpies, calculated (gas phase, 298.15 K, some bonds left out, ±0.02 eV)

### CCC(O)C(C)=O

bond,radicals formed,bond dissociation enthalpy (eV)
O-H,CCC([O])C(C)=O + hydrogen atom ([H]),4.654
C-H,[CH2]CC(O)C(C)=O + hydrogen atom ([H]),4.392
C-H,C[CH]C(O)C(C)=O + hydrogen atom ([H]),4.311
C-H,[CH2]C(=O)C(O)CC + hydrogen atom ([H]),4.184
C-C,methyl radical ([CH3]) + [CH2]C(O)C(C)=O,3.922
C-O,CC[CH]C(C)=O + hydroxyl radical ([OH]),3.889
C-C,CCC(O)[C]=O + methyl radical ([CH3]),3.779
C-C,CC[CH]O + acetyl radical (C[C]=O),3.569
C-H,CC[C](O)C(C)=O + hydrogen atom ([H]),3.437
C-C,ethyl radical ([CH2]C) + CC(=O)[CH]O,3.106

### COC(=O)C(O)C(C)=O

bond,radicals formed,bond dissociation enthalpy (eV)
O-H,COC(=O)C([O])C(C)=O + hydrogen atom ([H]),4.696
C-H,[CH2]OC(=O)C(O)C(C)=O + hydrogen atom ([H]),4.328
C-O,methoxy radical (C[O]) + CC(=O)C(O)[C]=O,4.305
C-H,[CH2]C(=O)C(O)C(=O)OC + hydrogen atom ([H]),4.161
C-O,methyl radical ([CH3]) + CC(=O)C(O)C([O])=O,3.844
C-O,COC(=O)[CH]C(C)=O + hydroxyl radical ([OH]),3.779
C-C,COC(=O)C(O)[C]=O + methyl radical ([CH3]),3.759
C-H,COC(=O)[C](O)C(C)=O + hydrogen atom ([H]),3.352
C-C,CO[C]=O + CC(=O)[CH]O,3.109
C-C,COC(=O)[CH]O + acetyl radical (C[C]=O),2.900

### COC(O)C(=O)CO

bond,radicals formed,bond dissociation enthalpy (eV)
O-H,COC(O)C(=O)C[O] + hydrogen atom ([H]),4.658
C-H,[CH2]OC(O)C(=O)CO + hydrogen atom ([H]),4.248
C-O,[CH2]C(=O)C(O)OC + hydroxyl radical ([OH]),3.828
C-O,CO[CH]C(=O)CO + hydroxyl radical ([OH]),3.755
C-C,COC(O)[C]=O + [CH2]O,3.710
C-C,CO[CH]O + O=[C]CO,3.599
C-H,COC(O)C(=O)[CH]O + hydrogen atom ([H]),3.469
C-H,CO[C](O)C(=O)CO + hydrogen atom ([H]),3.383
C-O,methoxy radical (C[O]) + O=C([CH]O)CO,3.170

### COC(O)C(C)=O

bond,radicals formed,bond dissociation enthalpy (eV)
C-H,[CH2]OC(O)C(C)=O + hydrogen atom ([H]),4.233
C-H,[CH2]C(=O)C(O)OC + hydrogen atom ([H]),4.170
C-C,COC(O)[C]=O + methyl radical ([CH3]),3.870
C-O,CO[CH]C(C)=O + hydroxyl radical ([OH]),3.834
C-C,CO[CH]O + acetyl radical (C[C]=O),3.538
C-H,CO[C](O)C(C)=O + hydrogen atom ([H]),3.418
C-O,methoxy radical (C[O]) + CC(=O)[CH]O,3.175

### COCC(O)C(=O)CF

bond,radicals formed,bond dissociation enthalpy (eV)
O-H,COCC([O])C(=O)CF + hydrogen atom ([H]),4.727
C-F,[CH2]C(=O)C(O)COC + fluorine atom ([F]),4.447
C-H,[CH2]OCC(O)C(=O)CF + hydrogen atom ([H]),4.173
C-H,CO[CH]C(O)C(=O)CF + hydrogen atom ([H]),4.140
C-H,COCC(O)C(=O)[CH]F + hydrogen atom ([H]),3.942
C-O,COC[CH]C(=O)CF + hydroxyl radical ([OH]),3.811
C-O,methoxy radical (C[O]) + [CH2]C(O)C(=O)CF,3.711
C-C,COCC(O)[C]=O + [CH2]F,3.650
C-O,methyl radical ([CH3]) + [O]CC(O)C(=O)CF,3.649
C-C,COC[CH]O + O=[C]CF,3.497
C-H,COC[C](O)C(=O)CF + hydrogen atom ([H]),3.496
C-C,[CH2]OC + O=C([CH]O)CF,2.906

### CS(=O)(=O)CC(=O)CO

bond,radicals formed,bond dissociation enthalpy (eV)
O-H,CS(=O)(=O)CC(=O)C[O] + hydrogen atom ([H]),4.690
C-H,[CH2]S(=O)(=O)CC(=O)CO + hydrogen atom ([H]),4.545
C-H,CS(=O)(=O)[CH]C(=O)CO + hydrogen atom ([H]),4.342
C-O,[CH2]C(=O)CS(C)(=O)=O + hydroxyl radical ([OH]),3.883
C-C,[CH2]S(C)(=O)=O + O=[C]CO,3.826
C-C,CS(=O)(=O)C[C]=O + [CH2]O,3.709
C-H,CS(=O)(=O)CC(=O)[CH]O + hydrogen atom ([H]),3.483
C-S,methyl radical ([CH3]) + O=C(CO)C[S](=O)=O,3.255
C-S,C[S](=O)=O + [CH2]C(=O)CO,2.811